**Geometry (computed, isolated molecules, Å, at the energy minimum)**

CO[C@H]1CCCC[C@H]1OC, C8H16O2

Rotational constants (GHz): 1.610, 1.223, 0.824

26
C8H16O2
C -1.028 -2.235 1.745
O -1.228 -1.198 0.812
C -0.111 -0.334 0.685
C 1.056 -0.968 -0.059
C 2.218 0.020 -0.161
C 1.779 1.319 -0.827
C 0.586 1.926 -0.094
C -0.571 0.938 -0.021
O -0.989 0.692 -1.353
C -2.357 0.355 -1.485
H -0.742 -1.832 2.722
H -0.262 -2.941 1.419
H -1.972 -2.764 1.841
H 0.222 -0.043 1.694
H 1.382 -1.874 0.451
H 0.710 -1.248 -1.055
H 3.042 -0.433 -0.713
H 2.593 0.238 0.844
H 2.604 2.032 -0.850
H 1.492 1.119 -1.861
H 0.240 2.829 -0.596
H 0.878 2.203 0.923
H -1.405 1.367 0.546
H -2.573 0.344 -2.550
H -2.576 -0.620 -1.053
H -2.988 1.107 -1.002

CO[C@@H]1CCCC[C@@H]1OC(C)=O, C9H16O3

Rotational constants (GHz): 1.396, 0.663, 0.549

28
C9H16O3
C 1.432 0.048 2.405
O 1.064 -0.307 1.092
C -0.254 0.100 0.761
C -1.299 -0.875 1.299
C -1.115 -2.264 0.698
C -1.162 -2.209 -0.826
C -0.131 -1.223 -1.372
C -0.351 0.143 -0.756
O 0.635 1.030 -1.312
C 0.356 2.341 -1.251
C 1.461 3.151 -1.862
O -0.655 2.794 -0.772
H 0.809 -0.447 3.155
H 1.361 1.130 2.551
H 2.462 -0.265 2.543
H -0.433 1.106 1.155
H -1.242 -0.911 2.388
H -2.291 -0.485 1.051
H -1.883 -2.939 1.077
H -0.149 -2.663 1.014
H -2.161 -1.899 -1.145
H -0.986 -3.198 -1.249
H -0.203 -1.142 -2.456
H 0.878 -1.557 -1.127
H -1.340 0.526 -1.016
H 1.244 4.206 -1.741
H 2.406 2.900 -1.387
H 1.547 2.908 -2.919

CO[C@@H]1CCCC[C@H]1OC(C)=O, C9H16O3

Rotational constants (GHz): 1.224, 0.748, 0.566

28
C9H16O3
C 0.099 -2.872 -1.172
O -0.707 -1.712 -1.234
C -0.560 -0.869 -0.103
C -1.818 -0.025 0.015
C -1.965 0.941 -1.155
C -0.741 1.845 -1.254
C 0.527 1.011 -1.401
C 0.686 0.005 -0.278
O 0.905 0.753 0.940
C 1.556 0.108 1.925
C 1.728 1.000 3.119
O 1.945 -1.029 1.843
H -0.133 -3.460 -0.280
H -0.125 -3.458 -2.058
H 1.165 -2.635 -1.162
H -0.432 -1.483 0.795
H -1.766 0.540 0.949
H -2.674 -0.696 0.080
H -2.870 1.537 -1.033
H -2.074 0.371 -2.080
H -0.668 2.460 -0.354
H -0.834 2.525 -2.101
H 0.487 0.448 -2.335
H 1.415 1.644 -1.435
H 1.557 -0.627 -0.440
H 2.313 1.874 2.839
H 2.229 0.453 3.909
H 0.756 1.349 3.460